**Electron affinities of radicals (calculated, gas phase, 298.15 K, from a machine-learned potential, ±2 kJ/mol)**

radical	anion	electron affinity (kJ/mol)
C=Cc1cccnc1OS([O])(=O)=O	C=Cc1cccnc1OS(=O)(=O)[O-]	483.0